## Computed bonds broken and formed (gas phase, 298.15 K, bond dissociation enthalpies in kcal/mol, ±0.4 kcal/mol)

N#CCC1CN1 + hydrogen ([H][H]) → acetonitrile (CC#N) + C1CN1
Broken: C-C in N#CCC1CN1 89.7, H-H in hydrogen ([H][H]) 104.1
Formed: C-H in acetonitrile (CC#N) 96.3, C-H in C1CN1 104.8
ΔH = 193.8 - 201.1 = -7.3 kcal/mol

NCOCO + chloromethane (CCl) → methylamine (CN) + OCOCCl
Broken: N-C in NCOCO 88.7, C-Cl in chloromethane (CCl) 83.6
Formed: N-C in methylamine (CN) 84.2, C-Cl in OCOCCl 83.7
ΔH = 172.3 - 167.9 = 4.4 kcal/mol

C#Cc1ncccn1 + chlorine (ClCl) → C#Cc1ncc(Cl)cn1 + hydrogen chloride (Cl)
Broken: C-H in C#Cc1ncccn1 114.7, Cl-Cl in chlorine (ClCl) 57.8
Formed: C-Cl in C#Cc1ncc(Cl)cn1 96.9, H-Cl in hydrogen chloride (Cl) 103.0
ΔH = 172.5 - 199.9 = -27.4 kcal/mol